Computed electron affinities of radicals (isolated molecules, 298.15 K, ±0.02 eV):

| radical | anion | electron affinity (eV) |
| --- | --- | --- |
| [CH2]C(=O)NC1C=COC1 | [CH2-]C(=O)NC1C=COC1 | 1.700 |
| [CH2]C(=O)OC1C=COC1 | [CH2-]C(=O)OC1C=COC1 | 1.919 |
| CC(=O)[CH]C1C=COC1 | CC(=O)[CH-]C1C=COC1 | 1.949 |
| [CH2]C(=O)CC1C=COC1 | [CH2-]C(=O)CC1C=COC1 | 2.041 |
| CC(=O)[N]C1C=COC1 | CC(=O)[N-]C1C=COC1 | 2.879 |